Geometry (computed, gas phase, Å, at the energy minimum):

**CCc1cccnc1 (3-ethylpyridine), C7H9N**

17
CCc1cccnc1 C7H9N
C -1.011 2.015 0.823
C 0.290 1.237 1.012
C 0.358 0.030 0.121
C -0.151 -1.204 0.511
C -0.097 -2.272 -0.374
C 0.465 -2.069 -1.628
N 0.962 -0.896 -2.028
C 0.900 0.116 -1.161
H -1.046 2.883 1.480
H -1.872 1.385 1.042
H -1.104 2.360 -0.206
H 0.382 0.922 2.053
H 1.139 1.888 0.802
H -0.578 -1.328 1.498
H -0.479 -3.245 -0.101
H 0.526 -2.881 -2.342
H 1.316 1.058 -1.503

Rotational constants (GHz): 4.672, 1.501, 1.249

**CCc1cccnc1-c1ccc(N)cc1, C13H14N2**

29
CCc1cccnc1-c1ccc(N)cc1 C13H14N2
C 0.930 1.422 2.670
C -0.151 0.450 2.200
C -1.027 1.025 1.116
C -1.962 1.998 1.466
C -2.827 2.515 0.517
C -2.745 2.013 -0.775
N -1.864 1.088 -1.144
C -1.000 0.613 -0.229
C -0.055 -0.405 -0.749
C -0.526 -1.408 -1.599
C 0.327 -2.366 -2.121
C 1.692 -2.338 -1.825
N 2.544 -3.336 -2.304
C 2.175 -1.326 -0.996
C 1.311 -0.378 -0.467
H 0.486 2.339 3.055
H 1.597 1.701 1.855
H 1.530 0.978 3.464
H 0.300 -0.481 1.863
H -0.789 0.200 3.050
H -2.016 2.332 2.495
H -3.558 3.269 0.771
H -3.416 2.365 -1.548
H -1.577 -1.425 -1.851
H -0.063 -3.143 -2.766
H 3.508 -3.056 -2.379
H 2.226 -3.776 -3.152
H 3.233 -1.278 -0.769
H 1.717 0.409 0.153

Rotational constants (GHz): 1.187, 0.379, 0.301

**CCc1cccnc1C(C)C, C10H15N**

26
CCc1cccnc1C(C)C C10H15N
C 1.089 -1.387 2.138
C 0.841 -1.706 0.664
C -0.404 -1.041 0.139
C -1.606 -1.741 0.125
C -2.763 -1.131 -0.336
C -2.671 0.180 -0.779
N -1.533 0.874 -0.777
C -0.421 0.287 -0.320
C 0.835 1.129 -0.391
C 1.386 1.086 -1.817
C 0.576 2.567 0.044
H 1.995 -1.874 2.496
H 1.194 -0.314 2.295
H 0.253 -1.729 2.747
H 0.732 -2.784 0.543
H 1.707 -1.413 0.070
H -1.628 -2.768 0.469
H -3.707 -1.654 -0.359
H -3.544 0.699 -1.156
H 1.580 0.699 0.278
H 0.647 1.490 -2.508
H 2.295 1.684 -1.896
H 1.617 0.066 -2.125
H 0.180 2.606 1.059
H 1.502 3.139 0.013
H -0.150 3.035 -0.616

Rotational constants (GHz): 1.269, 1.078, 0.703

**CCc1cccnc1C(F)(F)F, C8H8F3N**

20
CCc1cccnc1C(F)(F)F C8H8F3N
C -0.910 -0.916 -2.083
C -0.262 -1.386 -0.780
C 0.346 -0.240 -0.016
C 1.598 0.243 -0.394
C 2.162 1.320 0.269
C 1.452 1.897 1.314
N 0.256 1.459 1.703
C -0.269 0.426 1.049
C -1.622 -0.027 1.562
F -1.550 -1.260 2.090
F -2.524 -0.087 0.567
F -2.112 0.774 2.491
H -1.321 -1.762 -2.632
H -1.716 -0.214 -1.880
H -0.179 -0.419 -2.720
H 0.535 -2.096 -1.008
H -0.991 -1.917 -0.175
H 2.125 -0.237 -1.209
H 3.131 1.705 -0.011
H 1.853 2.738 1.863

Rotational constants (GHz): 1.214, 0.931, 0.608

**CCc1cccnc1COC, C9H13NO**

24
CCc1cccnc1COC C9H13NO
C -1.603 1.892 -1.378
C -1.371 0.398 -1.146
C 0.068 0.106 -0.819
C 0.987 -0.143 -1.832
C 2.322 -0.360 -1.519
C 2.697 -0.321 -0.185
N 1.836 -0.089 0.809
C 0.552 0.122 0.498
C -0.376 0.352 1.666
O -1.264 -0.730 1.881
C -0.593 -1.886 2.339
H -0.990 2.253 -2.203
H -2.647 2.092 -1.614
H -1.339 2.470 -0.493
H -2.014 0.034 -0.347
H -1.643 -0.152 -2.049
H 0.654 -0.165 -2.862
H 3.054 -0.557 -2.289
H 3.726 -0.485 0.108
H 0.239 0.527 2.553
H -1.009 1.221 1.494
H -0.068 -1.684 3.277
H 0.133 -2.249 1.608
H -1.350 -2.647 2.503

Rotational constants (GHz): 1.297, 1.062, 0.680

**CCc1cccnc1Oc1ccccc1, C13H13NO**

28
CCc1cccnc1Oc1ccccc1 C13H13NO
C 3.047 -0.364 -0.955
C 1.958 -0.921 -1.871
C 0.836 -1.558 -1.103
C 0.676 -2.928 -1.008
C -0.367 -3.466 -0.252
C -1.223 -2.593 0.387
N -1.101 -1.258 0.312
C -0.107 -0.783 -0.405
O 0.036 0.568 -0.529
C -0.706 1.396 0.300
C -1.545 2.320 -0.299
C -2.233 3.230 0.499
C -2.081 3.203 1.880
C -1.233 2.267 2.465
C -0.537 1.360 1.677
H 3.466 -1.155 -0.333
H 3.855 0.074 -1.539
H 2.641 0.406 -0.302
H 2.386 -1.667 -2.541
H 1.561 -0.116 -2.491
H 1.368 -3.578 -1.528
H -0.507 -4.533 -0.167
H -2.048 -2.955 0.986
H -1.649 2.321 -1.374
H -2.887 3.955 0.038
H -2.618 3.908 2.498
H -1.110 2.244 3.538
H 0.121 0.626 2.118

Rotational constants (GHz): 1.154, 0.390, 0.331